Bond strengths, calculated (gas phase, 298.15 K, ±0.02 eV)

CNC(=O)CP(C)C

bond,radicals formed,bond dissociation enthalpy (eV)
N-H,C[N]C(=O)CP(C)C + [H],4.623
C-H,[CH2]P(C)CC(=O)NC + [H],4.192
C-N,C[NH] + CP(C)C[C]=O,4.171
C-N,[CH3] + CP(C)CC([NH])=O,4.098
C-H,[CH2]NC(=O)CP(C)C + [H],4.055
C-H,CNC(=O)[CH]P(C)C + [H],4.046
C-C,CN[C]=O + [CH2]P(C)C,3.636
C-P,CNC(=O)C[P]C + [CH3],3.220
C-P,[CH2]C(=O)NC + C[P]C,3.076

CNC(=O)CS(C)=O

bond,radicals formed,bond dissociation enthalpy (eV)
N-H,C[N]C(=O)CS(C)=O + [H],4.771
C-N,C[NH] + CS(=O)C[C]=O,4.421
C-H,[CH2]S(=O)CC(=O)NC + [H],4.421
C-N,[CH3] + CS(=O)CC([NH])=O,4.226
C-H,CNC(=O)[CH]S(C)=O + [H],4.210
C-H,[CH2]NC(=O)CS(C)=O + [H],4.047
C-C,CN[C]=O + [CH2]S(C)=O,3.940
C-S,CNC(=O)C[S]=O + [CH3],2.467
C-S,[CH2]C(=O)NC + C[S]=O,2.338

CNC(=O)C[N+](=O)[O-]

bond,radicals formed,bond dissociation enthalpy (eV)
N-H,C[N]C(=O)C[N+](=O)[O-] + [H],4.773
C-N,C[NH] + O=[C]C[N+](=O)[O-],4.345
C-N,[CH3] + [NH]C(=O)C[N+](=O)[O-],4.255
C-H,CNC(=O)[CH][N+](=O)[O-] + [H],4.148
C-H,[CH2]NC(=O)C[N+](=O)[O-] + [H],4.082
C-C,CN[C]=O + [CH2][N+](=O)[O-],3.720
C-N,[CH2]C(=O)NC + O=[N+][O-],2.409

COCC(=O)NCC#N

bond,radicals formed,bond dissociation enthalpy (eV)
N-H,COCC(=O)[N]CC#N + [H],4.868
C-C,[CH2]NC(=O)COC + [C]#N,4.769
C-N,COC[C]=O + N#CC[NH],4.299
C-H,[CH2]OCC(=O)NCC#N + [H],4.227
C-H,CO[CH]C(=O)NCC#N + [H],3.854
C-N,COCC([NH])=O + [CH2]C#N,3.850
C-C,[CH2]OC + N#CCN[C]=O,3.775
C-H,COCC(=O)N[CH]C#N + [H],3.661
C-O,[CH3] + N#CCNC(=O)C[O],3.659
C-O,C[O] + [CH2]C(=O)NCC#N,3.611